Computed conformers of CC(C)CC(C)(C)c1nnn[nH]1 (gas phase, atoms numbered as in the SMILES, hydrogens last, ±0.4 kJ/mol)

{"conformer": "1", "shape": "C1-C2-C4-C5 62°; C2-C4-C5-C6 169°; C4-C5-C8-N9 -49°", "energy_above_the_lowest_kj_per_mol": 0.0}
{"conformer": "2", "shape": "C1-C2-C4-C5 140°; C2-C4-C5-C6 60°; C4-C5-C8-N9 124°", "energy_above_the_lowest_kj_per_mol": 4.9}
{"conformer": "3", "shape": "C1-C2-C4-C5 -96°; C2-C4-C5-C6 55°; C4-C5-C8-N9 -172°", "energy_above_the_lowest_kj_per_mol": 9.4}
{"conformer": "4", "shape": "C1-C2-C4-C5 141°; C2-C4-C5-C6 -67°; C4-C5-C8-N9 2°", "energy_above_the_lowest_kj_per_mol": 12.1}
{"conformer": "5", "shape": "C1-C2-C4-C5 -50°; C2-C4-C5-C6 -52°; C4-C5-C8-N9 48°", "energy_above_the_lowest_kj_per_mol": 12.2}